Isomers of C11H10N2O (computed, gas phase, 298.15 K, ±0.01 eV):

{"isomer": "CC(=O)N/C=C\\c1ccc(C#N)cc1", "relative_enthalpy_ev": 0.036}
{"isomer": "CC(=O)N/C=C/c1ccc(C#N)cc1", "relative_enthalpy_ev": 0.000}